**Tautomers, computed (gas phase, 298.15 K, ±1.7 kJ/mol)**

| tautomer A | tautomer B | ΔH (A to B) (kJ/mol) | ΔG (A to B) (kJ/mol) |
| --- | --- | --- | --- |
| CC(C)(C=CO)C1CC1 | CC(C)(CC=O)C1CC1 | -32.8 | -36.5 |
| CC(C)(C=CO)Cc1ccccc1 | CC(C)(CC=O)Cc1ccccc1 | -37.9 | -37.2 |
| CC(C)(CCN)C(=N)O | CC(C)(CCN)C(N)=O | -61.0 | -59.9 |
| CC(C)(CCO)C(=N)O | CC(C)(CCO)C(N)=O | -58.3 | -59.9 |
| CC(C)(CCc1ccccc1)C(=N)O | CC(C)(CCc1ccccc1)C(N)=O | -45.5 | -42.3 |
| CC(C)(CCl)C(=N)O | CC(C)(CCl)C(N)=O | -47.7 | -49.0 |